## Enthalpies of isomers (calculated, gas phase, 298.15 K)

### C8H11NO2 (±0.9 kJ/mol)

{"isomer": "C=C[C@@H]1C(=O)N[C@H]1CC(C)=O", "delta_h_relative_to_the_lowest_isomer_listed_kj_per_mol": 0.0}
{"isomer": "C=C[C@@H]1C(=O)N[C@@H]1CC(C)=O", "delta_h_relative_to_the_lowest_isomer_listed_kj_per_mol": 0.9}

### C4H6ClNO2 (±1.5 kJ/mol)

{"isomer": "NC(=O)CC(=O)CCl", "delta_h_relative_to_the_lowest_isomer_listed_kj_per_mol": 0.0}
{"isomer": "O=C(CCCl)/N=C\\O", "delta_h_relative_to_the_lowest_isomer_listed_kj_per_mol": 25.1}
{"isomer": "NC(=O)[C@@H](O)/C=C\\Cl", "delta_h_relative_to_the_lowest_isomer_listed_kj_per_mol": 45.2}
{"isomer": "CN(C)C(=O)C(=O)Cl", "delta_h_relative_to_the_lowest_isomer_listed_kj_per_mol": 50.0}
{"isomer": "O=C(O)C[C@@H]1N[C@H]1Cl", "delta_h_relative_to_the_lowest_isomer_listed_kj_per_mol": 89.8}

### C14H15FO (±3 kJ/mol)

{"isomer": "O=C1[C@@H](c2ccc(F)cc2)CC[C@@H]1C1CC1", "delta_h_relative_to_the_lowest_isomer_listed_kj_per_mol": 0.0}
{"isomer": "C=C(C)/C=C/OCC(=C)c1ccc(F)cc1", "delta_h_relative_to_the_lowest_isomer_listed_kj_per_mol": 99.8}
{"isomer": "C=CO[C@@H](/C=C/C1CC1)c1ccc(F)cc1", "delta_h_relative_to_the_lowest_isomer_listed_kj_per_mol": 152.9}

### C15H18O (±3 kJ/mol)

{"isomer": "CC(C)(C)c1ccc2cccc(CO)c2c1", "delta_h_relative_to_the_lowest_isomer_listed_kj_per_mol": 0.0}
{"isomer": "CC(C)(C)c1cccc2ccc(CO)cc12", "delta_h_relative_to_the_lowest_isomer_listed_kj_per_mol": 23.2}
{"isomer": "COc1cccc2ccc(C(C)(C)C)cc12", "delta_h_relative_to_the_lowest_isomer_listed_kj_per_mol": 24.4}
{"isomer": "CC(C)(C)Cc1cccc(-c2ccco2)c1", "delta_h_relative_to_the_lowest_isomer_listed_kj_per_mol": 52.5}
{"isomer": "CC(C)(C)c1cccc(Cc2ccco2)c1", "delta_h_relative_to_the_lowest_isomer_listed_kj_per_mol": 71.1}
{"isomer": "CC(=O)C/C=C/c1cccc(C2CCC2)c1", "delta_h_relative_to_the_lowest_isomer_listed_kj_per_mol": 149.9}

### C6H7F2NO2 (±2 kJ/mol)

{"isomer": "CC(=O)O[C@@H](CC#N)C(F)F", "delta_h_relative_to_the_lowest_isomer_listed_kj_per_mol": 0.0}
{"isomer": "CC(=O)O[C@@H](C#N)CC(F)F", "delta_h_relative_to_the_lowest_isomer_listed_kj_per_mol": 13.9}
{"isomer": "N#CC[C@@H](O)C(=O)CC(F)F", "delta_h_relative_to_the_lowest_isomer_listed_kj_per_mol": 47.3}
{"isomer": "N#CCC(=O)C[C@@H](O)C(F)F", "delta_h_relative_to_the_lowest_isomer_listed_kj_per_mol": 49.1}
{"isomer": "CC(=O)NCC(=C=O)C(F)F", "delta_h_relative_to_the_lowest_isomer_listed_kj_per_mol": 50.4}
{"isomer": "O=[N+]([O-])/C=C(\\C(F)F)C1CC1", "delta_h_relative_to_the_lowest_isomer_listed_kj_per_mol": 423.8}

### C7H12O (±0.8 kJ/mol)

{"isomer": "C=CC/C=C/OCC", "delta_h_relative_to_the_lowest_isomer_listed_kj_per_mol": 0.0}
{"isomer": "C=CC/C=C\\OCC", "delta_h_relative_to_the_lowest_isomer_listed_kj_per_mol": 5.1}